# Calculated vibrations (gas phase, harmonic)

## CC(C)(C)/C(=N\[C@]1(N)C[C@@]1(F)CCO)c1[nH]c(Br)nc1C(=O)O, C14H20BrFN4O3

Harmonic vibrations (cm^-1): 16, 31, 40, 49, 65, 91, 101, 108, 112, 134, 144, 162, 176, 204, 215, 218, 240, 250, 270, 282, 284, 301, 311, 319, 330, 352, 370, 380, 390, 402, 428, 443, 461, 489, 519, 536, 572, 573, 603, 628, 664, 671, 684, 718, 724, 732, 751, 786, 807, 844, 872, 902, 918, 944, 946, 952, 959, 968, 981, 996, 1007, 1049, 1054, 1061, 1092, 1116, 1127, 1164, 1171, 1186, 1230, 1239, 1248, 1249, 1269, 1286, 1295, 1304, 1306, 1370, 1390, 1396, 1399, 1402, 1404, 1420, 1430, 1456, 1465, 1480, 1488, 1493, 1499, 1500, 1510, 1513, 1513, 1516, 1532, 1632, 1662, 1688, 1813, 3022, 3032, 3034, 3037, 3045, 3083, 3095, 3098, 3103, 3112, 3130, 3144, 3148, 3191, 3249, 3487, 3566, 3648, 3649, 3696
Zero-point energy: 9.386 eV
Entropy at 298.15 K (vibrations below 60 cm^-1 counted as 60): 676.9 J/(mol K)
Rotational constants (GHz): 0.369, 0.108, 0.099

## CC(C)(C)/C(=N/O)[C@H]1CCNC[C@H]1Cl, C10H19ClN2O

Harmonic vibrations (cm^-1): 53, 70, 99, 140, 151, 180, 212, 230, 256, 269, 280, 293, 321, 327, 348, 361, 388, 407, 418, 450, 488, 499, 551, 580, 610, 676, 735, 760, 812, 842, 869, 934, 943, 945, 952, 959, 962, 966, 1022, 1041, 1049, 1057, 1110, 1129, 1172, 1186, 1219, 1240, 1242, 1254, 1280, 1304, 1312, 1324, 1340, 1360, 1369, 1383, 1398, 1400, 1407, 1414, 1434, 1479, 1482, 1487, 1491, 1493, 1497, 1505, 1509, 1516, 1527, 1655, 3008, 3022, 3028, 3036, 3039, 3044, 3062, 3093, 3105, 3107, 3114, 3117, 3120, 3137, 3147, 3148, 3151, 3513, 3845
Zero-point energy: 7.889 eV
Entropy at 298.15 K (vibrations below 60 cm^-1 counted as 60): 496.4 J/(mol K)
Rotational constants (GHz): 0.869, 0.446, 0.430

## CC(C)(C)/C(=N/O)[C@H]1CCNC[C@@H]1Cl, C10H19ClN2O

Harmonic vibrations (cm^-1): 39, 61, 89, 125, 156, 196, 209, 226, 255, 283, 289, 301, 334, 339, 353, 364, 367, 388, 402, 421, 432, 458, 521, 565, 602, 692, 734, 775, 805, 855, 896, 922, 947, 951, 962, 966, 972, 1009, 1040, 1050, 1059, 1105, 1108, 1129, 1178, 1190, 1199, 1243, 1244, 1257, 1268, 1287, 1314, 1325, 1341, 1351, 1375, 1386, 1398, 1402, 1423, 1429, 1436, 1480, 1483, 1491, 1494, 1500, 1505, 1510, 1513, 1516, 1533, 1671, 2947, 2963, 3034, 3035, 3040, 3053, 3080, 3089, 3103, 3106, 3108, 3109, 3114, 3124, 3132, 3143, 3153, 3548, 3846
Zero-point energy: 7.887 eV
Entropy at 298.15 K (vibrations below 60 cm^-1 counted as 60): 499.8 J/(mol K)
Rotational constants (GHz): 0.772, 0.486, 0.422

## CC(C)(C)/C(=N\O)[C@H]1CCNC[C@@H]1Cl, C10H19ClN2O

Harmonic vibrations (cm^-1): 17, 55, 93, 119, 147, 184, 202, 232, 244, 256, 267, 290, 326, 358, 362, 368, 378, 397, 405, 416, 432, 445, 489, 529, 652, 698, 748, 769, 805, 860, 878, 919, 945, 953, 956, 968, 986, 1008, 1040, 1057, 1058, 1106, 1116, 1130, 1164, 1181, 1192, 1240, 1244, 1255, 1267, 1282, 1305, 1318, 1343, 1353, 1368, 1388, 1398, 1402, 1413, 1427, 1430, 1480, 1484, 1487, 1498, 1501, 1504, 1506, 1512, 1518, 1534, 1688, 2936, 2949, 3029, 3033, 3036, 3041, 3083, 3088, 3098, 3100, 3102, 3104, 3108, 3112, 3138, 3159, 3164, 3546, 3841
Zero-point energy: 7.874 eV
Entropy at 298.15 K (vibrations below 60 cm^-1 counted as 60): 503.0 J/(mol K)
Rotational constants (GHz): 0.849, 0.441, 0.383

## CC(C)(C)/C(=N/O)c1nc(C#CC(N)=O)nn1C=O, C11H13N5O3

Harmonic vibrations (cm^-1): 15, 28, 35, 46, 57, 87, 114, 121, 140, 145, 186, 190, 214, 230, 237, 262, 277, 288, 292, 319, 326, 337, 360, 387, 412, 438, 467, 479, 555, 564, 568, 574, 606, 664, 697, 731, 749, 773, 834, 837, 893, 952, 961, 971, 979, 1021, 1024, 1047, 1052, 1078, 1100, 1217, 1247, 1261, 1271, 1318, 1336, 1352, 1383, 1398, 1402, 1406, 1424, 1435, 1484, 1492, 1495, 1506, 1511, 1526, 1529, 1553, 1622, 1695, 1758, 1808, 2308, 3029, 3035, 3042, 3073, 3105, 3112, 3118, 3121, 3129, 3134, 3608, 3754, 3841
Zero-point energy: 6.606 eV
Entropy at 298.15 K (vibrations below 60 cm^-1 counted as 60): 609.9 J/(mol K)
Rotational constants (GHz): 0.701, 0.177, 0.160

## CC(C)(C)/C(=N\O)c1nc(C#CC(N)=O)nn1C=O, C11H13N5O3

Harmonic vibrations (cm^-1): 14, 28, 35, 50, 64, 86, 106, 121, 146, 154, 185, 202, 219, 237, 242, 255, 271, 273, 306, 312, 337, 367, 386, 393, 407, 442, 451, 487, 499, 565, 572, 583, 655, 665, 693, 730, 749, 775, 830, 852, 887, 953, 957, 959, 973, 1026, 1029, 1048, 1057, 1080, 1100, 1215, 1247, 1258, 1268, 1307, 1336, 1353, 1383, 1394, 1400, 1405, 1421, 1431, 1486, 1497, 1502, 1507, 1516, 1527, 1534, 1577, 1621, 1687, 1759, 1803, 2309, 3034, 3036, 3046, 3074, 3109, 3113, 3117, 3122, 3141, 3167, 3608, 3753, 3834
Zero-point energy: 6.615 eV
Entropy at 298.15 K (vibrations below 60 cm^-1 counted as 60): 607.9 J/(mol K)
Rotational constants (GHz): 0.747, 0.166, 0.153